Isomers of C7H15N3O (computed, isolated molecules, 298.15 K, from a machine-learned potential, ±0.5 kcal/mol)

isomer: enthalpy above the lowest of these (kcal/mol)
- C=CC[C@@H](N)C(=O)NCCN: 0.0
- C=CCCNC(=O)[C@@H](N)CN: 0.2
- NC[C@@H](N)C(=O)NCC1CC1: 4.5
- NCCNC(=O)[C@@H](N)C1CC1: 7.0
- C=CCNC(=O)[C@@H](N)N(C)C: 9.6
- C=C[C@@H](N)C(=O)NCN(C)C: 10.5